Reaction thermochemistry (calculated, gas phase, 298.15 K, ±3 kJ/mol)

| reaction | type | ΔH (kJ/mol) |
| --- | --- | --- |
| CCC=C(N)C1CC1 + hydrogen chloride (Cl) = CCCC(N)(Cl)C1CC1 | addition of hydrogen chloride to the C=C bond | -65 |
| CCC=C(N)C1CC1 + hydrogen ([H][H]) = CCCC(N)C1CC1 | hydrogenation of the C=C bond | -98 |
| CCC=C(N)C1CC1 + bromine (BrBr) = CCC(Br)C(N)(Br)C1CC1 | addition of bromine to the C=C bond | -121 |
| CCC=C(N)C1CC1 + hydrogen bromide (Br) = CCC(Br)C(N)C1CC1 | addition of hydrogen bromide to the C=C bond | -56 |
| CN(C)C(=C[Si](C)(C)C)C1CC1 + methane (C) = methylcyclopropane (CC1CC1) + CN(C)C=C[Si](C)(C)C | exchange of groups with methane | 10 |
| CN(C)C(=C[Si](C)(C)C)C1CC1 + hydrogen chloride (Cl) = CN(C)C(Cl)(C[Si](C)(C)C)C1CC1 | addition of hydrogen chloride to the C=C bond | -65 |
| CN(C)C(=C[Si](C)(C)C)C1CC1 + hydrogen ([H][H]) = CN(C)C(C[Si](C)(C)C)C1CC1 | hydrogenation of the C=C bond | -94 |
| CN(C)C(=C[Si](C)(C)C)C1CC1 + bromine (BrBr) = CN(C)C(Br)(C1CC1)C(Br)[Si](C)(C)C | addition of bromine to the C=C bond | -103 |
| CN(C)C=C(C#N)C1CC1 + chlorine (ClCl) = CN(C=C(C#N)C1CC1)CCl + hydrogen chloride (Cl) | chlorination of a saturated carbon | -133 |
| CN(C)C=C(C#N)C1CC1 + water (O) = CN(C)C=C(C(N)=O)C1CC1 | addition of water to the C≡N bond | -67 |
| CN(C)C=C(C#N)C1CC1 + hydrogen bromide (Br) = CN(C)CC(Br)(C#N)C1CC1 | addition of hydrogen bromide to the C=C bond | -23 |
| CN(C)C=C(C#N)C1CC1 + water (O) = CN(C)C(O)C(C#N)C1CC1 | addition of water to the C=C bond | -25 |